**Bonds broken and formed, calculated (isolated molecules, 298.15 K, bond dissociation enthalpies in kcal/mol, from a machine-learned potential, ±0.5 kcal/mol)**

OCC(Cc1ccncc1)C1CC1 + chlorine, ClCl → OCC(C1CC1)C(Cl)c1ccncc1 + hydrogen chloride, Cl: ΔH -28.5 kcal/mol
  broken: C-H in OCC(Cc1ccncc1)C1CC1 90.8, Cl-Cl in chlorine, ClCl 57.8
  formed: C-Cl in OCC(C1CC1)C(Cl)c1ccncc1 74.1, H-Cl in hydrogen chloride, Cl 103.0

OCC(Cl)Cc1ccc(F)cc1 + hydrogen peroxide, OO → water, O + OCC(O)(Cl)Cc1ccc(F)cc1: ΔH -70.2 kcal/mol
  broken: H-C in OCC(Cl)Cc1ccc(F)cc1 98.2, O-O in hydrogen peroxide, OO 50.1
  formed: H-O in water, O 118.6, C-O in OCC(O)(Cl)Cc1ccc(F)cc1 99.9

OCC(F)CB(O)O + water, O → OCB(O)O + OCCF: ΔH 18.4 kcal/mol
  broken: C-C in OCC(F)CB(O)O 89.9, O-H in water, O 118.6
  formed: C-O in OCB(O)O 89.4, C-H in OCCF 100.7

OCC(F)CC(F)(F)F + hydrogen bromide, Br → FC(Br)CC(F)(F)F + methanol, CO: ΔH 11.6 kcal/mol
  broken: C-C in OCC(F)CC(F)(F)F 89.0, Br-H in hydrogen bromide, Br 87.2
  formed: C-Br in FC(Br)CC(F)(F)F 68.6, C-H in methanol, CO 96.0

OCC(O)CC(F)F + hydrogen, [H][H] → methanol, CO + OCCC(F)F: ΔH -1.7 kcal/mol
  broken: C-C in OCC(O)CC(F)F 84.8, H-H in hydrogen, [H][H] 104.1
  formed: C-H in methanol, CO 96.0, C-H in OCCC(F)F 94.6

OCCC(Br)CO + bromine, BrBr → OCC(Br)CBr + OCBr: ΔH -5.3 kcal/mol
  broken: C-C in OCCC(Br)CO 85.7, Br-Br in bromine, BrBr 46.0
  formed: C-Br in OCC(Br)CBr 68.3, C-Br in OCBr 68.7